Binding of pairs of molecules, calculated (isolated molecules, best geometry found, against the relaxed molecules far apart, ±0.4 kJ/mol):

pair: interaction energy (kJ/mol), closest contact
- O=CC1=CC1 with methyl formate (COC=O): -16, O···H 2.51 Å
- CS/C=C/CN with ethane (CC): -13, H···H 2.42 Å
- acetamide (CC(N)=O) with dimethyl ether (COC): -33, H···O 1.93 Å
- FC1=CC1 with formamide (NC=O): -17, H···O 2.27 Å
- water (O) with dimethyl sulfide (CSC): -22, H···S 2.40 Å
- ethane (CC) with pyrrole (c1cc[nH]c1): -9, H···C 2.77 Å